Computed geometry and vibrations (gas phase, Å, at the energy minimum)

COC(=O)[C@@H]1C[C@H](C(C)(C)C)C(=O)O1, C10H16O4:

30
COC(=O)[C@@H]1C[C@H](C(C)(C)C)C(=O)O1 C10H16O4
C 3.219 -3.108 -0.418
O 2.119 -2.366 0.128
C 0.920 -2.827 -0.220
O 0.727 -3.771 -0.942
C -0.207 -1.980 0.322
C -0.498 -0.780 -0.582
C -1.047 0.242 0.409
C -0.902 1.727 0.024
C 0.560 2.169 0.062
C -1.719 2.584 0.990
C -1.456 1.915 -1.388
C -0.355 -0.159 1.706
O -0.218 0.469 2.713
O 0.119 -1.430 1.596
H 3.180 -4.139 -0.076
H 3.182 -3.090 -1.504
H 4.110 -2.614 -0.051
H -1.078 -2.627 0.424
H -1.186 -1.038 -1.381
H 0.434 -0.421 -1.020
H -2.112 0.039 0.571
H 0.969 2.093 1.068
H 1.182 1.578 -0.612
H 0.634 3.210 -0.255
H -2.775 2.309 0.948
H -1.372 2.466 2.013
H -1.636 3.635 0.711
H -0.869 1.372 -2.130
H -2.490 1.571 -1.452
H -1.436 2.971 -1.655

Harmonic vibrations (cm^-1): 26, 44, 67, 91, 126, 152, 177, 218, 224, 246, 263, 265, 286, 310, 321, 352, 373, 394, 429, 481, 525, 587, 637, 733, 734, 775, 787, 837, 881, 950, 954, 956, 966, 983, 1013, 1043, 1069, 1076, 1113, 1116, 1168, 1186, 1204, 1219, 1227, 1266, 1284, 1304, 1320, 1338, 1359, 1366, 1383, 1403, 1406, 1433, 1482, 1485, 1492, 1498, 1499, 1501, 1507, 1514, 1517, 1530, 1797, 1846, 3012, 3025, 3030, 3036, 3069, 3069, 3085, 3097, 3102, 3104, 3110, 3125, 3143, 3145, 3153, 3186
Zero-point energy: 159.5 kcal/mol
Entropy at 298.15 K (vibrations below 60 cm^-1 counted as 60): 504.7 J/(mol K)
Rotational constants (GHz): 1.278, 0.400, 0.374

Br/C=C/C1CC1, C5H7Br:

13
Br/C=C/C1CC1 C5H7Br
Br 2.978 1.964 -1.032
C 1.563 1.094 -0.141
C 1.087 -0.081 -0.540
C -0.036 -0.782 0.124
C -1.440 -0.586 -0.390
C -1.045 -0.049 0.957
H 1.195 1.643 0.711
H 1.533 -0.568 -1.399
H 0.198 -1.790 0.441
H -2.088 -1.448 -0.431
H -1.571 0.131 -1.187
H -1.425 -0.550 1.834
H -0.949 1.021 1.052

Harmonic vibrations (cm^-1): 92, 133, 168, 266, 390, 478, 751, 774, 788, 825, 850, 934, 960, 1024, 1053, 1084, 1124, 1136, 1203, 1230, 1234, 1318, 1408, 1473, 1516, 1668, 3148, 3154, 3157, 3168, 3227, 3237, 3249
Zero-point energy: 66.1 kcal/mol
Entropy at 298.15 K (vibrations below 60 cm^-1 counted as 60): 348.5 J/(mol K)
Rotational constants (GHz): 10.795, 0.782, 0.767